## Conformers of CO/C(C[SiH3])=N\CN(C)C (computed, gas phase, atoms numbered as in the SMILES, hydrogens last, machine-learned potential, ±0.4 kJ/mol)

| conformer | shape | energy above the lowest (kJ/mol) |
| --- | --- | --- |
| 1 | C1-O2-C3-C4 0°; O2-C3-C4-Si5 180°; C3-N6-C7-N8 -180°; N6-C7-N8-C9 62° | 0.0 |
| 2 | C1-O2-C3-C4 4°; O2-C3-C4-Si5 -180°; C3-N6-C7-N8 -108°; N6-C7-N8-C9 66° | 5.7 |
| 3 | C1-O2-C3-C4 -1°; O2-C3-C4-Si5 180°; C3-N6-C7-N8 -175°; N6-C7-N8-C9 -63° | 5.9 |
| 4 | C1-O2-C3-C4 -9°; O2-C3-C4-Si5 -87°; C3-N6-C7-N8 175°; N6-C7-N8-C9 62° | 8.5 |
| 5 | C1-O2-C3-C4 2°; O2-C3-C4-Si5 -179°; C3-N6-C7-N8 91°; N6-C7-N8-C9 -174° | 11.1 |